# Bonds broken and formed (calculated, gas phase, 298.15 K, bond dissociation enthalpies in kcal/mol, ±0.5 kcal/mol)

CC(C)(CF)C(N)=O + C -> CCF + CC(C)C(N)=O: ΔH 4.6 kcal/mol
  broken: C-C in CC(C)(CF)C(N)=O 83.9, C-H in C 104.7
  formed: C-C in CCF 92.8, C-H in CC(C)C(N)=O 91.2

CC(C)(CF)[N+](=O)[O-] + F -> FCF + CC(C)[N+](=O)[O-]: ΔH 7.8 kcal/mol
  broken: C-C in CC(C)(CF)[N+](=O)[O-] 84.2, F-H in F 136.3
  formed: C-F in FCF 119.6, C-H in CC(C)[N+](=O)[O-] 93.1